# Calculated geometry (gas phase, Å, at the energy minimum)

## NN[C@](O)(CC(O)(O)Cl)[C@@](O)(Cc1ccoc1)NO, C9H16ClN3O6

Rotational constants (GHz): 0.446, 0.281, 0.222

35
C9H16ClN3O6
C 1.099 1.238 0.156
C -2.628 1.305 0.801
H -3.020 -1.809 -0.099
C -0.153 -0.483 -1.248
N 0.194 -0.723 1.196
H 1.097 -1.851 -3.226
O 1.555 -1.114 -2.811
C -2.293 0.323 -0.070
H 2.038 -1.289 -1.175
H 0.949 -2.578 1.512
O -3.493 0.850 1.748
N 0.471 -0.202 -2.557
C 0.809 -0.263 -0.026
H -0.403 -2.225 -0.453
O 2.031 -0.985 -0.249
C -3.023 -0.837 0.362
Cl 2.478 1.047 2.570
H -1.074 1.483 -1.364
O 3.528 1.134 0.153
H 0.934 0.700 -2.550
C -1.384 0.442 -1.246
H 0.749 -0.395 1.977
H 3.384 3.244 1.032
H -4.402 -0.970 2.112
O -0.549 -1.820 -1.335
O 2.482 2.995 0.804
H 1.126 1.733 -0.815
H -0.646 -2.368 1.900
H -1.919 0.168 -2.155
H 0.297 1.689 0.736
H -2.344 2.339 0.883
H 3.324 0.197 -0.031
C -3.719 -0.458 1.459
N 0.076 -2.147 1.228
C 2.431 1.632 0.781

## NN[C@](O)(Cc1ccnc(OC(F)(F)F)n1)S(N)(=O)=O, C7H10F3N5O4S

Rotational constants (GHz): 0.667, 0.167, 0.155

30
C7H10F3N5O4S
O 1.830 1.424 2.748
C -0.875 0.727 0.353
N -1.360 1.870 -2.083
H -0.741 -2.406 0.038
N -1.134 -0.056 -0.703
C -0.844 2.112 0.234
H 0.973 -1.100 -0.269
N 3.425 -0.349 2.115
S 2.093 0.486 1.708
O 0.815 -1.429 2.903
N 1.023 -1.621 0.599
H 3.616 -1.076 1.438
H 3.356 -0.713 3.056
C -0.612 0.019 1.644
H -1.376 -0.746 1.788
O -1.605 -0.297 -2.868
H 0.483 -3.490 0.225
O 2.239 0.904 0.349
H -0.647 0.707 2.486
C -1.096 2.638 -1.019
F -2.065 -0.896 -4.875
H -0.612 2.740 1.080
C -1.355 0.578 -1.844
F -2.945 0.929 -4.172
H -1.086 3.705 -1.196
F -0.844 0.850 -4.630
C 0.737 -0.725 1.704
H 0.419 -2.289 2.694
N 0.049 -2.669 0.621
C -1.861 0.173 -4.123

## NN[C@](O)(F)[C@@H]1CC[C@H](OCc2ccncc2)SC1, C12H18FN3O2S

Rotational constants (GHz): 1.080, 0.135, 0.129

37
C12H18FN3O2S
C 0.928 5.135 0.172
H -2.537 -1.133 -0.658
C 0.565 -1.979 0.642
C 0.939 3.833 -0.308
N -2.487 -3.866 -0.509
H -1.816 1.135 -0.198
H 2.425 1.522 -1.356
H 1.122 -1.839 -0.283
N -2.683 -4.804 -1.570
H 2.615 0.933 0.303
C -1.098 -3.480 -0.442
O -0.485 -3.388 -1.668
H 3.450 5.158 2.207
H -3.236 -4.393 -2.310
N 1.811 5.613 1.056
H -1.451 -2.315 1.283
C 1.989 1.537 -0.358
C -0.917 -2.183 0.338
O 0.711 0.944 -0.501
H -3.059 -3.046 -0.645
C 2.835 3.438 1.073
H -0.951 -0.873 -1.361
H 0.974 -2.842 1.162
S 0.853 -0.571 1.736
H 0.059 1.600 1.349
H -0.781 -4.174 -2.151
H -3.192 -5.590 -1.195
H 0.175 5.834 -0.167
F -0.469 -4.502 0.261
H -1.939 0.235 1.315
C -1.381 0.319 0.382
C 2.744 4.763 1.488
C -1.483 -0.978 -0.415
C 1.918 2.955 0.149
C 0.047 0.703 0.722
H 0.195 3.502 -1.019
H 3.607 2.795 1.475

## NN[C@H](O)[C@@H]1CSC[C@H]1OC(=O)n1cnnn1, C7H12N6O3S

Rotational constants (GHz): 0.901, 0.203, 0.197

29
C7H12N6O3S
O -1.762 -2.596 -0.503
C -3.739 -2.878 1.520
H -0.406 -0.669 -1.337
H 2.025 3.717 -2.664
N -2.779 -1.931 1.423
H -0.321 1.515 0.017
N 1.767 2.716 -0.924
H 3.258 3.842 -1.600
O -1.011 -0.793 0.643
C 0.533 0.837 -0.053
H 1.792 -1.568 -1.024
H 0.550 0.742 2.109
H 0.831 -2.527 0.105
H 1.442 1.323 -3.084
C 0.030 -0.565 -0.348
C -1.796 -1.819 0.408
H -3.857 -3.675 0.811
H 1.974 1.548 1.411
C 1.183 -1.524 -0.123
N -4.454 -2.648 2.584
C 1.456 1.330 -1.158
N -2.917 -1.085 2.477
O 0.804 1.101 -2.400
H 2.406 0.791 -1.139
N -3.911 -1.520 3.154
S 2.154 -0.854 1.266
H 0.904 3.246 -0.865
N 2.583 3.203 -1.993
C 1.260 0.739 1.286

## NN[C@H](O)[C@@H]1CSC[C@@H]1OC(=O)n1cnnn1, C7H12N6O3S

Rotational constants (GHz): 0.553, 0.284, 0.228

29
C7H12N6O3S
N 1.695 -3.114 -3.708
H -1.191 0.669 3.341
H -0.626 1.985 1.459
O 1.075 0.104 2.112
C -0.277 -0.105 1.720
H -0.353 -1.037 1.159
N 0.643 -3.386 -2.866
H -1.608 -1.717 4.050
H -2.845 1.152 0.965
S -2.140 2.155 -1.109
C -2.062 0.937 0.245
H -0.230 -0.938 4.457
C 2.043 -1.887 -3.444
H 1.290 1.533 0.001
O 2.132 0.677 -2.203
N -1.187 -0.208 2.829
H 0.021 2.314 -2.209
N 0.360 -2.379 -2.129
C 1.285 -0.110 -1.890
C -0.671 1.075 0.853
H 2.832 -1.317 -3.898
H -2.209 -0.066 -0.151
H -0.060 3.355 -0.784
N 1.237 -1.401 -2.474
O 0.307 0.032 -1.026
H 1.372 -0.715 2.517
C -0.332 2.379 -1.183
C 0.277 1.298 -0.312
N -0.777 -1.283 3.678